## Computed bond dissociation enthalpy by substituent (isolated molecules, 298.15 K, machine-learned potential, ±0.5 kcal/mol)

{"substituent": "H", "molecule": "CS(=O)(=O)C(=O)CC=O", "product": "CS(=O)(=O)C(=O)[CH]C=O + [H]", "bond_dissociation_enthalpy_kcal_per_mol": 90.6}
{"substituent": "cyanomethyl", "molecule": "CS(=O)(=O)C(=O)CC(=O)CC#N", "product": "CS(=O)(=O)C(=O)[CH]C(=O)CC#N + [H]", "bond_dissociation_enthalpy_kcal_per_mol": 93.9}
{"substituent": "trifluoromethyl", "molecule": "CS(=O)(=O)C(=O)CC(=O)C(F)(F)F", "product": "CS(=O)(=O)C(=O)[CH]C(=O)C(F)(F)F + [H]", "bond_dissociation_enthalpy_kcal_per_mol": 94.5}
{"substituent": "methylthio", "molecule": "CSC(=O)CC(=O)S(C)(=O)=O", "product": "CSC(=O)[CH]C(=O)S(C)(=O)=O + [H]", "bond_dissociation_enthalpy_kcal_per_mol": 95.9}
{"substituent": "chloro", "molecule": "CS(=O)(=O)C(=O)CC(=O)Cl", "product": "CS(=O)(=O)C(=O)[CH]C(=O)Cl + [H]", "bond_dissociation_enthalpy_kcal_per_mol": 95.9}
{"substituent": "trimethylsilyl", "molecule": "C[Si](C)(C)C(=O)CC(=O)S(C)(=O)=O", "product": "C[Si](C)(C)C(=O)[CH]C(=O)S(C)(=O)=O + [H]", "bond_dissociation_enthalpy_kcal_per_mol": 96.2}
{"substituent": "methylsulfinyl", "molecule": "CS(=O)C(=O)CC(=O)S(C)(=O)=O", "product": "CS(=O)C(=O)[CH]C(=O)S(C)(=O)=O + [H]", "bond_dissociation_enthalpy_kcal_per_mol": 96.8}